## Conformers of C[C@H]1SC[C@H](S(=O)(=O)Nc2cc(CCO)c(C(F)(F)F)nn2)S1, calculated (gas phase, atoms numbered as in the SMILES, hydrogens last, machine-learned potential, ±0.4 kJ/mol)

conformer: shape, ΔE (kJ/mol)
1: C4-C5-S6-O7 167°; C5-S6-N9-C10 -74°; S6-N9-C10-C11 -45°; C11-C12-C13-C14 30°; C12-C13-C14-O15 61°, 0.00
2: C4-C5-S6-O7 -177°; C5-S6-N9-C10 -67°; S6-N9-C10-C11 -56°; C11-C12-C13-C14 -82°; C12-C13-C14-O15 64°, 5.09
3: C4-C5-S6-O7 -178°; C5-S6-N9-C10 -68°; S6-N9-C10-C11 -55°; C11-C12-C13-C14 -83°; C12-C13-C14-O15 62°, 7.79
4: C4-C5-S6-O7 -52°; C5-S6-N9-C10 51°; S6-N9-C10-C11 32°; C11-C12-C13-C14 -82°; C12-C13-C14-O15 59°, 8.06
5: C4-C5-S6-O7 64°; C5-S6-N9-C10 -62°; S6-N9-C10-C11 -43°; C11-C12-C13-C14 -80°; C12-C13-C14-O15 177°, 13.95